# Computed bond lengths and angles (isolated molecules, atoms numbered as in the SMILES, hydrogens last)

## CP(C)c1ccc(CO[C@@H]2COC[C@H]3CCCC[C@@H]32)cc1

bond: length (Å)
- C1-P2: 1.838
- P2-C3: 1.839
- P2-C4: 1.831
- C4:C5: 1.400
- C5:C6: 1.386
- C6:C7: 1.396
- C7-C8: 1.509
- C8-O9: 1.412
- O9-C10: 1.420
- C10-C11: 1.526
- C11-O12: 1.412
- O12-C13: 1.417
- C13-C14: 1.519
- C14-C15: 1.524
- C15-C16: 1.526
- C16-C17: 1.526
- C17-C18: 1.526
- C18-C19: 1.523
- C7:C20: 1.390
- C20:C21: 1.393
- C21:C4: 1.394
- C19-C10: 1.524
- C19-C14: 1.530

angle: value (degrees)
- C1-P2-C3: 98.8
- C1-P2-C4: 100.9
- C3-P2-C4: 100.2
- P2-C4-C5: 123.6
- P2-C4-C21: 118.2
- C5-C4-C21: 118.2
- C4-C5-C6: 121.1
- C5-C6-C7: 120.3
- C6-C7-C8: 120.3
- C6-C7-C20: 119.1
- C8-C7-C20: 120.6
- C7-C8-O9: 114.5
- C8-O9-C10: 115.2
- O9-C10-C11: 113.2

## CP(C)c1ccc(CO[C@@H]2OCC[C@@]2(C#N)NN)cn1

bond: length (Å)
- C1-P2: 1.835
- P2-C3: 1.837
- P2-C4: 1.844
- C4:C5: 1.395
- C5:C6: 1.388
- C6:C7: 1.390
- C7-C8: 1.498
- C8-O9: 1.420
- O9-C10: 1.395
- C10-O11: 1.392
- O11-C12: 1.436
- C12-C13: 1.528
- C13-C14: 1.529
- C14-C15: 1.475
- C15#N16: 1.157
- C14-N17: 1.457
- N17-N18: 1.417
- C7:C19: 1.393
- C19:N20: 1.332
- N20:C4: 1.342
- C14-C10: 1.536

angle: value (degrees)
- C1-P2-C3: 98.6
- C1-P2-C4: 99.0
- C3-P2-C4: 98.4
- P2-C4-C5: 119.4
- P2-C4-N20: 118.6
- C5-C4-N20: 122.0
- C4-C5-C6: 119.6
- C5-C6-C7: 118.6
- C6-C7-C8: 121.7
- C6-C7-C19: 117.8
- C8-C7-C19: 120.5
- C7-C8-O9: 108.4
- C8-O9-C10: 113.4
- O9-C10-O11: 113.1

## CP(C)c1ccc(CO[C@@H]2OCC[C@]2(C#N)NN)cn1

bond: length (Å)
- C1-P2: 1.835
- P2-C3: 1.836
- P2-C4: 1.847
- C4:C5: 1.397
- C5:C6: 1.387
- C6:C7: 1.391
- C7-C8: 1.501
- C8-O9: 1.430
- O9-C10: 1.408
- C10-O11: 1.393
- O11-C12: 1.441
- C12-C13: 1.526
- C13-C14: 1.533
- C14-C15: 1.472
- C15#N16: 1.156
- C14-N17: 1.447
- N17-N18: 1.428
- C7:C19: 1.393
- C19:N20: 1.333
- N20:C4: 1.341
- C14-C10: 1.544

angle: value (degrees)
- C1-P2-C3: 98.8
- C1-P2-C4: 98.5
- C3-P2-C4: 98.4
- P2-C4-C5: 119.3
- P2-C4-N20: 118.6
- C5-C4-N20: 122.1
- C4-C5-C6: 119.2
- C5-C6-C7: 119.0
- C6-C7-C8: 121.2
- C6-C7-C19: 117.5
- C8-C7-C19: 121.3
- C7-C8-O9: 111.6
- C8-O9-C10: 112.6
- O9-C10-O11: 112.4

## CP(C)c1ccc(Cc2ccc3nn[nH]c3c2)c2ccccc12

bond: length (Å)
- C1-P2: 1.843
- P2-C3: 1.833
- P2-C4: 1.833
- C4:C5: 1.375
- C5:C6: 1.412
- C6:C7: 1.371
- C7-C8: 1.503
- C8-C9: 1.516
- C9:C10: 1.419
- C10:C11: 1.377
- C11:C12: 1.400
- C12:N13: 1.377
- N13:N14: 1.290
- N14:N15: 1.355
- N15:C16: 1.358
- C16:C17: 1.399
- C7:C18: 1.429
- C18:C19: 1.418
- C19:C20: 1.372
- C20:C21: 1.408
- C21:C22: 1.372
- C22:C23: 1.419
- C23:C4: 1.435
- C17:C9: 1.382
- C23:C18: 1.423
- C16:C12: 1.396

angle: value (degrees)
- C1-P2-C3: 98.6
- C1-P2-C4: 99.2
- C3-P2-C4: 102.0
- P2-C4-C5: 122.7
- P2-C4-C23: 119.0
- C5-C4-C23: 118.3
- C4-C5-C6: 121.5
- C5-C6-C7: 121.7
- C6-C7-C8: 120.3
- C6-C7-C18: 118.8
- C8-C7-C18: 120.9
- C7-C8-C9: 114.7
- C8-C9-C10: 118.3
- C8-C9-C17: 121.0